## Conformers (calculated, gas phase, atoms numbered as in the SMILES, hydrogens last, from a machine-learned potential, ±0.1 kcal/mol)

### CC(=O)OCC(=O)/N=C\S(C)(=O)=O

conformer,shape,relative energy (kcal/mol)
1,C1-C2-O4-C5 176°; C2-O4-C5-C6 -73°; O4-C5-C6-O7 -5°; C5-C6-N8-C9 107°; N8-C9-S10-C11 82°,0.00
2,C1-C2-O4-C5 178°; C2-O4-C5-C6 -77°; O4-C5-C6-O7 169°; C5-C6-N8-C9 -106°; N8-C9-S10-C11 -84°,0.61
3,C1-C2-O4-C5 -179°; C2-O4-C5-C6 90°; O4-C5-C6-O7 139°; C5-C6-N8-C9 -107°; N8-C9-S10-C11 -86°,2.01

### CC(=O)OCC(=O)/N=C/c1ccccc1

conformer,shape,relative energy (kcal/mol)
1,C1-C2-O4-C5 -174°; C2-O4-C5-C6 69°; O4-C5-C6-O7 11°; C5-C6-N8-C9 138°; N8-C9-C10-C11 0°,0.00
2,C1-C2-O4-C5 178°; C2-O4-C5-C6 -65°; O4-C5-C6-O7 164°; C5-C6-N8-C9 123°; N8-C9-C10-C11 178°,0.39
3,C1-C2-O4-C5 177°; C2-O4-C5-C6 -65°; O4-C5-C6-O7 163°; C5-C6-N8-C9 123°; N8-C9-C10-C11 179°,0.39
4,C1-C2-O4-C5 -173°; C2-O4-C5-C6 77°; O4-C5-C6-O7 -6°; C5-C6-N8-C9 -147°; N8-C9-C10-C11 -180°,0.80

### CC(=O)OCC(=O)/N=C\c1ccccc1

conformer,shape,relative energy (kcal/mol)
1,C1-C2-O4-C5 -172°; C2-O4-C5-C6 75°; O4-C5-C6-O7 -3°; C5-C6-N8-C9 103°; N8-C9-C10-C11 177°,0.00
2,C1-C2-O4-C5 -172°; C2-O4-C5-C6 75°; O4-C5-C6-O7 -4°; C5-C6-N8-C9 97°; N8-C9-C10-C11 2°,0.00
3,C1-C2-O4-C5 172°; C2-O4-C5-C6 -78°; O4-C5-C6-O7 6°; C5-C6-N8-C9 87°; N8-C9-C10-C11 20°,1.87

### CC(C)(C)/C=N/C(=O)CC1CC1

conformer,shape,relative energy (kcal/mol)
1,C1-C2-C5-N6 2°; C5-N6-C7-O8 58°; N6-C7-C9-C10 49°; C7-C9-C10-C11 144°,0.00
2,C1-C2-C5-N6 3°; C5-N6-C7-O8 60°; N6-C7-C9-C10 72°; C7-C9-C10-C11 -84°,0.10
3,C1-C2-C5-N6 1°; C5-N6-C7-O8 -48°; N6-C7-C9-C10 -169°; C7-C9-C10-C11 159°,0.19
4,C1-C2-C5-N6 120°; C5-N6-C7-O8 -49°; N6-C7-C9-C10 -166°; C7-C9-C10-C11 158°,0.19
5,C1-C2-C5-N6 123°; C5-N6-C7-O8 54°; N6-C7-C9-C10 -174°; C7-C9-C10-C11 87°,0.32